# Conformers (calculated, isolated molecules, atoms numbered as in the SMILES, hydrogens last, ±0.4 kJ/mol)

## N[C@H](CCl)[N+](=O)[O-]

conformer,shape,relative energy (kJ/mol)
1,H8-N1-C2-C3 57°; N1-C2-C3-Cl4 -59°; N1-C2-N5-O6 2°,0.0
2,H8-N1-C2-C3 65°; N1-C2-C3-Cl4 -180°; N1-C2-N5-O6 -121°,6.8
3,H8-N1-C2-C3 -175°; N1-C2-C3-Cl4 71°; N1-C2-N5-O6 -158°,9.5
4,H8-N1-C2-C3 -72°; N1-C2-C3-Cl4 65°; N1-C2-N5-O6 48°,17.7
5,H8-N1-C2-C3 -81°; N1-C2-C3-Cl4 180°; N1-C2-N5-O6 -115°,20.6

## N[C@H](CCl)c1ccc(F)cc1

conformer,shape,relative energy (kJ/mol)
1,H12-N1-C2-C3 -58°; N1-C2-C3-Cl4 64°; N1-C2-C5-C6 38°,0.0
2,H12-N1-C2-C3 -70°; N1-C2-C3-Cl4 174°; N1-C2-C5-C6 -136°,6.8
3,H12-N1-C2-C3 176°; N1-C2-C3-Cl4 -63°; N1-C2-C5-C6 31°,7.6
4,H12-N1-C2-C3 67°; N1-C2-C3-Cl4 59°; N1-C2-C5-C6 -119°,10.0
5,H12-N1-C2-C3 -171°; N1-C2-C3-Cl4 174°; N1-C2-C5-C6 -121°,11.6

## N[C@H](CF)C(F)(F)F

conformer,shape,relative energy (kJ/mol)
1,H9-N1-C2-C3 179°; N1-C2-C3-F4 -56°; N1-C2-C5-F6 -179°,0.0
2,H9-N1-C2-C3 -173°; N1-C2-C3-F4 172°; N1-C2-C5-F6 -176°,5.0
3,H9-N1-C2-C3 47°; N1-C2-C3-F4 -52°; N1-C2-C5-F6 176°,8.3
4,H9-N1-C2-C3 53°; N1-C2-C3-F4 166°; N1-C2-C5-F6 177°,12.7

## N[C@H](CF)C1CCC1

conformer,shape,relative energy (kJ/mol)
1,H9-N1-C2-C3 -177°; N1-C2-C3-F4 63°; N1-C2-C5-C6 -172°,0.0
2,H9-N1-C2-C3 -60°; N1-C2-C3-F4 -60°; N1-C2-C5-C6 -170°,3.9
3,H9-N1-C2-C3 56°; N1-C2-C3-F4 57°; N1-C2-C5-C6 -54°,4.5
4,H9-N1-C2-C3 176°; N1-C2-C3-F4 -64°; N1-C2-C5-C6 -68°,6.2
5,H9-N1-C2-C3 -64°; N1-C2-C3-F4 176°; N1-C2-C5-C6 -55°,7.2

## N[C@H](CF)CB(O)O

conformer,shape,relative energy (kJ/mol)
1,H9-N1-C2-C3 59°; N1-C2-C3-F4 57°; N1-C2-C5-B6 -57°; C2-C5-B6-O7 27°; C5-B6-O7-H16 1°; hydrogen bond O7-H···N1 1.91 Å,0.0
2,H9-N1-C2-C3 55°; N1-C2-C3-F4 -61°; N1-C2-C5-B6 -57°; C2-C5-B6-O7 -152°; C5-B6-O7-H16 1°; hydrogen bond O8-H···N1 1.91 Å,15.1
3,H9-N1-C2-C3 -178°; N1-C2-C3-F4 -65°; N1-C2-C5-B6 -61°; C2-C5-B6-O7 -8°; C5-B6-O7-H16 -179°,23.8

## N[C@H](CF)CBr

conformer,shape,relative energy (kJ/mol)
1,H7-N1-C2-C3 77°; N1-C2-C3-F4 179°; N1-C2-C5-Br6 58°,0.0
2,H7-N1-C2-C3 61°; N1-C2-C3-F4 -64°; N1-C2-C5-Br6 -62°,0.4
3,H7-N1-C2-C3 171°; N1-C2-C3-F4 176°; N1-C2-C5-Br6 -67°,1.0
4,H7-N1-C2-C3 -61°; N1-C2-C3-F4 58°; N1-C2-C5-Br6 -172°,5.1
5,H7-N1-C2-C3 177°; N1-C2-C3-F4 -68°; N1-C2-C5-Br6 -67°,8.4